Calculated torsional energies (isolated molecules, the rest relaxed at each angle, atoms numbered as in the SMILES, hydrogens last, ±0.1 kcal/mol)

CS/C=C/C(F)F

| C1-S2-C3-C4 angle (degrees) | energy (kcal/mol) |
| --- | --- |
| -150 | 2.0 |
| -120 | 3.2 |
| -90 | 4.8 |
| -60 | 4.8 |
| -30 | 1.8 |
| 0 | 0.0 |
| 30 | 1.8 |
| 60 | 4.8 |
| 90 | 4.8 |
| 120 | 3.2 |
| 150 | 2.0 |
| 180 | 1.9 |

C[C@@H](O)F

| C1-C2-O3-H9 angle (degrees) | energy (kcal/mol) |
| --- | --- |
| -150 | 0.8 |
| -120 | 2.8 |
| -90 | 4.2 |
| -60 | 4.5 |
| -30 | 4.1 |
| 0 | 2.6 |
| 30 | 0.8 |
| 60 | 0.6 |
| 90 | 2.0 |
| 120 | 2.7 |
| 150 | 1.3 |
| 180 | 0.0 |

c1coc(-c2ccon2)c1

| O3-C4-C5-C6 angle (degrees) | energy (kcal/mol) |
| --- | --- |
| -150 | 2.1 |
| -120 | 3.8 |
| -90 | 4.5 |
| -60 | 2.7 |
| -30 | 0.7 |
| 0 | 0.0 |
| 30 | 0.7 |
| 60 | 2.7 |
| 90 | 4.5 |
| 120 | 3.8 |
| 150 | 2.1 |
| 180 | 1.4 |

C#CCc1ccnc([N+](=O)[O-])n1

| C2-C3-C4-C5 angle (degrees) | energy (kcal/mol) |
| --- | --- |
| -150 | 3.1 |
| -120 | 2.4 |
| -90 | 1.9 |
| -60 | 1.4 |
| -30 | 0.5 |
| 0 | 0.0 |
| 30 | 0.5 |
| 60 | 1.4 |
| 90 | 1.9 |
| 120 | 2.4 |
| 150 | 3.1 |
| 180 | 3.4 |